Conformers, calculated (isolated molecules, atoms numbered as in the SMILES, hydrogens last, from a machine-learned potential, ±0.1 kcal/mol)

**CC[C@@H]1C[C@@H](O)CCCC[C@H]1[N+](=O)[O-]**

conformer: shape, energy above the lowest (kcal/mol)
1: C1-C2-C3-C4 -66°; C4-C5-O6-H24 -59°; C10-C11-N12-O13 84°, 0.00
2: C1-C2-C3-C4 -62°; C4-C5-O6-H24 -53°; C10-C11-N12-O13 72°, 0.33
3: C1-C2-C3-C4 -57°; C4-C5-O6-H24 67°; C10-C11-N12-O13 -109°, 1.02
4: C1-C2-C3-C4 61°; C4-C5-O6-H24 65°; C10-C11-N12-O13 63°, 1.53
5: C1-C2-C3-C4 -75°; C4-C5-O6-H24 -59°; C10-C11-N12-O13 -93°, 1.72

**CN(C)/C=C/OCc1ccc(C#N)cc1**

1: C1-N2-C4-C5 136°; C4-C5-O6-C7 -1°; C5-O6-C7-C8 73°; O6-C7-C8-C9 -157°, 0.00
2: C1-N2-C4-C5 -6°; C4-C5-O6-C7 -8°; C5-O6-C7-C8 77°; O6-C7-C8-C9 -159°, 0.36
3: C1-N2-C4-C5 -137°; C4-C5-O6-C7 -3°; C5-O6-C7-C8 179°; O6-C7-C8-C9 150°, 0.45
4: C1-N2-C4-C5 10°; C4-C5-O6-C7 141°; C5-O6-C7-C8 -67°; O6-C7-C8-C9 136°, 0.61

**CN(C)/C=C\OCc1ccc(C#N)cc1**

1: C1-N2-C4-C5 52°; C4-C5-O6-C7 139°; C5-O6-C7-C8 -72°; O6-C7-C8-C9 166°, 0.00
2: C1-N2-C4-C5 157°; C4-C5-O6-C7 -130°; C5-O6-C7-C8 79°; O6-C7-C8-C9 -90°, 0.62
3: C1-N2-C4-C5 -24°; C4-C5-O6-C7 156°; C5-O6-C7-C8 70°; O6-C7-C8-C9 -148°, 0.99
4: C1-N2-C4-C5 153°; C4-C5-O6-C7 -159°; C5-O6-C7-C8 179°; O6-C7-C8-C9 145°, 1.25

**NCCC(=O)OO[N+](=O)[O-]**

1: H11-N1-C2-C3 -77°; N1-C2-C3-C4 64°; C2-C3-C4-O5 9°; C3-C4-O6-O7 179°; C4-O6-O7-N8 82°, 0.00
2: H11-N1-C2-C3 -76°; N1-C2-C3-C4 65°; C2-C3-C4-O5 6°; C3-C4-O6-O7 -176°; C4-O6-O7-N8 -82°, 0.17
3: H11-N1-C2-C3 63°; N1-C2-C3-C4 -62°; C2-C3-C4-O5 -18°; C3-C4-O6-O7 176°; C4-O6-O7-N8 82°, 0.67
4: H11-N1-C2-C3 71°; N1-C2-C3-C4 179°; C2-C3-C4-O5 -9°; C3-C4-O6-O7 177°; C4-O6-O7-N8 82°, 1.48
5: H11-N1-C2-C3 72°; N1-C2-C3-C4 -179°; C2-C3-C4-O5 82°; C3-C4-O6-O7 178°; C4-O6-O7-N8 -81°, 1.78

**COC(=O)C=S**

1: C1-O2-C3-O4 0°; O2-C3-C5-S6 -179°, 0.00
2: C1-O2-C3-O4 -173°; O2-C3-C5-S6 61°, 7.44